## Calculated heats of reaction (gas phase, 298.15 K, from a machine-learned potential, ±3 kJ/mol)

reaction: reaction enthalpy (kJ/mol)
- C#CC1CCN(C#N)C(=O)C1 + chlorine (ClCl) → C#CC1(Cl)CCN(C#N)C(=O)C1 + hydrogen chloride (Cl): -115.4
- C#CC1CCN(C#N)C(=O)C1 + water (O) → C#CC1CCN(C(N)=O)C(=O)C1: -148.7
- C#CC1CCN(C(C)(C)C)C(=O)C1 + chlorine (ClCl) → C#CC1(Cl)CCN(C(C)(C)C)C(=O)C1 + hydrogen chloride (Cl): -121.8
- C#CC1CCN(C(C)(C)C)C(=O)C1 + hydrogen ([H][H]) → C=CC1CCN(C(C)(C)C)C(=O)C1: -171.4
- C#CC1CCN(C(C)=O)C(=O)C1 + chlorine (ClCl) → C#CC1CC(=O)N(C(C)=O)C(Cl)C1 + hydrogen chloride (Cl): -120.6
- C#CC1CCN(C(C)=O)C(=O)C1 + methane (C) → C#CC1CCN(C=O)C(=O)C1 + ethane (CC): 25.2
- C#CC1CCN(C(C)C)C(=O)C1 + chlorine (ClCl) → C#CC1CCN(C(C)CCl)C(=O)C1 + hydrogen chloride (Cl): -120.7
- C#CC1CCN(C(C)C)C(=O)C1 + chlorine (ClCl) → C#CC1CCN(C(C)C)C(=O)C1Cl + hydrogen chloride (Cl): -114.2